Relaxed molecules, calculated positions (Å). Atoms in the order of the SMILES, hydrogens last

# CCC[C@H](F)C(C)=O

19
CCC[C@H](F)C(C)=O
C 1.736 2.061 -0.305
C 0.546 1.117 -0.204
C 0.901 -0.287 -0.674
C -0.263 -1.254 -0.617
F -1.289 -0.805 -1.445
C -0.785 -1.426 0.802
C -2.203 -1.029 1.088
O -0.035 -1.870 1.642
H 2.569 1.701 0.298
H 2.081 2.138 -1.336
H 1.479 3.061 0.038
H 0.201 1.079 0.832
H -0.282 1.499 -0.802
H 1.696 -0.703 -0.054
H 1.267 -0.255 -1.703
H 0.035 -2.239 -0.982
H -2.882 -1.602 0.458
H -2.350 0.019 0.830
H -2.419 -1.201 2.137

Double bond: C6=O8

Angles: C1–C2–C3 112°, C2–C3–C4 113°, C3–C4–F5 110°, C3–C4–C6 112°, F5–C4–C6 110°, C4–C6–C7 118°, C4–C6–O8 118°, C7–C6–O8 123°

C4 [C@H]: H16, F5, C6 anticlockwise seen from C3

# C/C=C/C(=O)C[Si](C)(C)C

26
C/C=C/C(=O)C[Si](C)(C)C
C -1.730 2.495 -2.387
C -0.764 1.895 -1.420
C -0.760 2.152 -0.108
C 0.157 1.552 0.889
O 0.016 1.844 2.066
C 1.203 0.567 0.465
Si 0.622 -1.227 0.659
C 0.237 -1.534 2.453
C -0.895 -1.529 -0.387
C 2.016 -2.327 0.082
H -2.400 3.194 -1.894
H -2.328 1.714 -2.860
H -1.203 3.017 -3.185
H -0.038 1.202 -1.829
H -1.482 2.837 0.322
H 1.539 0.729 -0.560
H 2.057 0.688 1.132
H -0.107 -2.558 2.607
H -0.537 -0.854 2.808
H 1.119 -1.378 3.075
H -1.235 -2.560 -0.268
H -0.693 -1.366 -1.447
H -1.715 -0.870 -0.098
H 2.925 -2.149 0.658
H 1.751 -3.379 0.197
H 2.246 -2.155 -0.970

Double bonds: C2=C3, C4=O5

Angles: C1–C2–C3 124°, C2–C3–C4 126°, C3–C4–O5 119°, C3–C4–C6 121°, O5–C4–C6 121°, C4–C6–Si7 112°, C6–Si7–C8 109°, C6–Si7–C9 110°, C6–Si7–C10 107°, C8–Si7–C9 110°, C8–Si7–C10 111°, C9–Si7–C10 110°

C2=C3 E: C1 and C4 on opposite sides